# Effects of one substituent, calculated (isolated molecules, 298.15 K, ±0.02 eV)

## Bond dissociation enthalpy

substituent,molecule,product,bond dissociation enthalpy (eV)
4-fluorophenyl,Fc1ccc(-c2nccc(C3CC3)n2)cc1,Fc1ccc(-c2n[c]cc(C3CC3)n2)cc1 + [H],4.612
benzyl,c1ccc(Cc2nccc(C3CC3)n2)cc1,[c]1cc(C2CC2)nc(Cc2ccccc2)n1 + [H],4.622
amino,Nc1nccc(C2CC2)n1,Nc1n[c]cc(C2CC2)n1 + [H],4.623
methoxycarbonyl,COC(=O)c1nccc(C2CC2)n1,COC(=O)c1n[c]cc(C2CC2)n1 + [H],4.639
carbamoyl,NC(=O)c1nccc(C2CC2)n1,NC(=O)c1n[c]cc(C2CC2)n1 + [H],4.657
formyl,O=Cc1nccc(C2CC2)n1,O=Cc1n[c]cc(C2CC2)n1 + [H],4.660
cyano,N#Cc1nccc(C2CC2)n1,N#Cc1n[c]cc(C2CC2)n1 + [H],4.686
methylsulfonyl,CS(=O)(=O)c1nccc(C2CC2)n1,CS(=O)(=O)c1n[c]cc(C2CC2)n1 + [H],4.695

substituent,molecule,product,bond dissociation enthalpy (eV)
phenyl,CS(=O)(=O)OCCCc1ccccc1,CS(=O)(=O)OCC[CH]c1ccccc1 + [H],3.836
formyl,CS(=O)(=O)OCCCC=O,CS(=O)(=O)OCC[CH]C=O + [H],3.991
acetamido,CC(=O)NCCCOS(C)(=O)=O,CC(=O)N[CH]CCOS(C)(=O)=O + [H],4.134
methoxy,COCCCOS(C)(=O)=O,CO[CH]CCOS(C)(=O)=O + [H],4.159
hydroxy,CS(=O)(=O)OCCCO,CS(=O)(=O)OCC[CH]O + [H],4.163
benzyl,CS(=O)(=O)OCCCCc1ccccc1,CS(=O)(=O)OCC[CH]Cc1ccccc1 + [H],4.282
methyl,CCCCOS(C)(=O)=O,C[CH]CCOS(C)(=O)=O + [H],4.302
H,CCCOS(C)(=O)=O,[CH2]CCOS(C)(=O)=O + [H],4.419

## Deprotonation enthalpy

substituent,molecule,product,deprotonation enthalpy (eV)
nitro,COC(NC(=O)c1ccccc1)[N+](=O)[O-],CO[C-](NC(=O)c1ccccc1)[N+](=O)[O-],15.101
formyl,COC(C=O)NC(=O)c1ccccc1,CO[C-](C=O)NC(=O)c1ccccc1,15.299
acetyl,COC(NC(=O)c1ccccc1)C(C)=O,CO[C-](NC(=O)c1ccccc1)C(C)=O,15.468
carboxy,COC(NC(=O)c1ccccc1)C(=O)O,CO[C-](NC(=O)c1ccccc1)C(=O)O,15.606
methylsulfonyl,COC(NC(=O)c1ccccc1)S(C)(=O)=O,CO[C-](NC(=O)c1ccccc1)S(C)(=O)=O,15.640
methoxycarbonyl,COC(=O)C(NC(=O)c1ccccc1)OC,COC(=O)[C-](NC(=O)c1ccccc1)OC,15.669
cyano,COC(C#N)NC(=O)c1ccccc1,CO[C-](C#N)NC(=O)c1ccccc1,15.670
carbamoyl,COC(NC(=O)c1ccccc1)C(N)=O,CO[C-](NC(=O)c1ccccc1)C(N)=O,16.079